Bond dissociation enthalpy by substituent (calculated, gas phase, 298.15 K, machine-learned potential, ±0.5 kcal/mol):

substituent: molecule, product, bond dissociation enthalpy (kcal/mol)
- methoxycarbonyl: COC(=O)C(C)(N)O, [CH2]C(N)(O)C(=O)OC + [H], 103.6
- carbamoyl: CC(N)(O)C(N)=O, [CH2]C(N)(O)C(N)=O + [H], 103.1
- vinyl: C=CC(C)(N)O, [CH2]C(N)(O)C=C + [H], 103.7
- 4-aminophenyl: CC(N)(O)c1ccc(N)cc1, [CH2]C(N)(O)c1ccc(N)cc1 + [H], 103.0
- nitro: CC(N)(O)[N+](=O)[O-], [CH2]C(N)(O)[N+](=O)[O-] + [H], 104.5
- ethyl: CCC(C)(N)O, [CH2]C(N)(O)CC + [H], 102.6
- acetoxy: CC(=O)OC(C)(N)O, [CH2]C(N)(O)OC(C)=O + [H], 104.0
- 4-pyridyl: CC(N)(O)c1ccncc1, [CH2]C(N)(O)c1ccncc1 + [H], 102.9
- chloromethyl: CC(N)(O)CCl, [CH2]C(N)(O)CCl + [H], 103.2
- propargyl: C#CCC(C)(N)O, C#CCC([CH2])(N)O + [H], 103.9
- trifluoromethyl: CC(N)(O)C(F)(F)F, [CH2]C(N)(O)C(F)(F)F + [H], 103.9
- dihydroxyboryl: CC(N)(O)B(O)O, [CH2]C(N)(O)B(O)O + [H], 100.7